Enthalpies of homolysis (computed, isolated molecules, 298.15 K, some bonds left out, ±0.02 eV)

CC(=O)NC1CC(C#N)C(=O)O1:

| bond | radicals formed | enthalpy of homolysis (eV) |
| --- | --- | --- |
| C-C | CC(=O)NC1C[CH]C(=O)O1 + [C]#N | 4.816 |
| C-H | CC(=O)NC1[CH]C(C#N)C(=O)O1 + hydrogen atom, [H] | 4.353 |
| C-H | [CH2]C(=O)NC1CC(C#N)C(=O)O1 + hydrogen atom, [H] | 4.342 |
| C-N | CC([NH])=O + N#CC1C[CH]OC1=O | 4.265 |
| C-N | acetyl radical, C[C]=O + N#CC1CC([NH])OC1=O | 4.220 |
| C-H | CC(=O)N[C]1CC(C#N)C(=O)O1 + hydrogen atom, [H] | 4.199 |
| C-C | methyl radical, [CH3] + N#CC1CC(N[C]=O)OC1=O | 3.935 |
| C-H | CC(=O)NC1C[C](C#N)C(=O)O1 + hydrogen atom, [H] | 3.855 |

COC(=O)CP(C)(C)=O:

| bond | radicals formed | enthalpy of homolysis (eV) |
| --- | --- | --- |
| C-H | [CH2]P(C)(=O)CC(=O)OC + hydrogen atom, [H] | 4.471 |
| C-O | methoxy radical, C[O] + CP(C)(=O)C[C]=O | 4.384 |
| C-H | [CH2]OC(=O)CP(C)(C)=O + hydrogen atom, [H] | 4.319 |
| C-H | COC(=O)[CH]P(C)(C)=O + hydrogen atom, [H] | 4.219 |
| C-C | CO[C]=O + [CH2]P(C)(C)=O | 4.082 |
| C-O | methyl radical, [CH3] + CP(C)(=O)CC([O])=O | 3.824 |
| C-P | COC(=O)C[P](C)=O + methyl radical, [CH3] | 3.785 |
| C-P | [CH2]C(=O)OC + C[P](C)=O | 3.546 |

CN(C)C1(Cl)CCCN1:

| bond | radicals formed | enthalpy of homolysis (eV) |
| --- | --- | --- |
| C-H | CN(C)C1(Cl)C[CH]CN1 + hydrogen atom, [H] | 4.244 |
| C-H | [CH2]N(C)C1(Cl)CCCN1 + hydrogen atom, [H] | 4.106 |
| C-Cl | CN(C)[C]1CCCN1 + chlorine atom, [Cl] | 3.561 |
| C-N | methyl radical, [CH3] + C[N]C1(Cl)CCCN1 | 3.431 |
| C-N | C[N]C + Cl[C]1CCCN1 | 3.426 |

CC(=O)NC=CC(C=O)C(F)F:

| bond | radicals formed | enthalpy of homolysis (eV) |
| --- | --- | --- |
| C-F | CC(=O)NC=CC([CH]F)C=O + fluorine atom, [F] | 5.209 |
| C-H | CC(=O)NC=[C]C(C=O)C(F)F + hydrogen atom, [H] | 4.916 |
| C-N | CC([NH])=O + [CH]=CC(C=O)C(F)F | 4.913 |
| C-H | CC(=O)NC=CC(C=O)[C](F)F + hydrogen atom, [H] | 4.419 |
| C-C | [CH]=CNC(C)=O + O=C[CH]C(F)F | 4.249 |
| N-H | CC(=O)[N]C=CC(C=O)C(F)F + hydrogen atom, [H] | 4.248 |
| C-H | [CH2]C(=O)NC=CC(C=O)C(F)F + hydrogen atom, [H] | 4.245 |
| C-H | CC(=O)NC=CC([C]=O)C(F)F + hydrogen atom, [H] | 3.949 |
| C-C | methyl radical, [CH3] + O=[C]NC=CC(C=O)C(F)F | 3.926 |
| C-N | acetyl radical, C[C]=O + [NH]C=CC(C=O)C(F)F | 3.731 |
| C-H | CC(=O)NC=C[C](C=O)C(F)F + hydrogen atom, [H] | 3.243 |
| C-C | CC(=O)NC=C[CH]C(F)F + formyl radical, [CH]=O | 2.945 |
| C-C | CC(=O)NC=C[CH]C=O + F[CH]F | 2.890 |